Enthalpies of homolysis, computed (isolated molecules, 298.15 K, machine-learned potential, ±3 kJ/mol)

CCOC=CC1CCCC(O)(Cl)C1:

bond: radicals formed; enthalpy of homolysis (kJ/mol)
- C-C: methyl radical ([CH3]) + [CH2]OC=CC1CCCC(O)(Cl)C1; 373.9
- C-O: ethyl radical ([CH2]C) + [O]C=CC1CCCC(O)(Cl)C1; 268.2
- C-O: CC[O] + [CH]=CC1CCCC(O)(Cl)C1; 423.4
- C-C: [CH]=COCC + OC1(Cl)C[CH]CCC1; 430.8
- C-O: CCOC=CC1CCC[C](Cl)C1 + hydroxyl radical ([OH]); 410.4
- C-Cl: CCOC=CC1CCC[C](O)C1 + chlorine atom ([Cl]); 357.2
- C-H: [CH2]COC=CC1CCCC(O)(Cl)C1 + hydrogen atom ([H]); 429.8
- C-H: C[CH]OC=CC1CCCC(O)(Cl)C1 + hydrogen atom ([H]); 404.7
- C-H: CCO[C]=CC1CCCC(O)(Cl)C1 + hydrogen atom ([H]); 461.9
- C-H: CCOC=[C]C1CCCC(O)(Cl)C1 + hydrogen atom ([H]); 460.8
- C-H: CCOC=C[C]1CCCC(O)(Cl)C1 + hydrogen atom ([H]); 355.4
- C-H: CCOC=CC1[CH]CCC(O)(Cl)C1 + hydrogen atom ([H]); 421.7
- C-H: CCOC=CC1C[CH]CC(O)(Cl)C1 + hydrogen atom ([H]); 416.3
- C-H: CCOC=CC1CC[CH]C(O)(Cl)C1 + hydrogen atom ([H]); 413.4
- O-H: CCOC=CC1CCCC([O])(Cl)C1 + hydrogen atom ([H]); 440.9
- C-H: CCOC=CC1[CH]C(O)(Cl)CCC1 + hydrogen atom ([H]); 415.7

CCOC=CNCn1nnc(CC=O)n1:

- C-C: methyl radical ([CH3]) + [CH2]OC=CNCn1nnc(CC=O)n1; 373.7
- C-O: ethyl radical ([CH2]C) + [O]C=CNCn1nnc(CC=O)n1; 223.3
- C-O: CC[O] + [CH]=CNCn1nnc(CC=O)n1; 421.9
- C-N: [CH]=COCC + [NH]Cn1nnc(CC=O)n1; 431.5
- C-N: CCOC=C[NH] + [CH2]n1nnc(CC=O)n1; 273.5
- C-N: [CH2]NC=COCC + O=CCC1=N[N]N=N1; 399.0
- C-C: CCOC=CNCn1n[c]nn1 + [CH2]C=O; 444.6
- C-C: [CH2]c1nnn(CNC=COCC)n1 + formyl radical ([CH]=O); 312.0
- C-H: [CH2]COC=CNCn1nnc(CC=O)n1 + hydrogen atom ([H]); 430.6
- C-H: C[CH]OC=CNCn1nnc(CC=O)n1 + hydrogen atom ([H]); 402.3
- C-H: CCO[C]=CNCn1nnc(CC=O)n1 + hydrogen atom ([H]); 456.9
- C-H: CCOC=[C]NCn1nnc(CC=O)n1 + hydrogen atom ([H]); 458.0
- N-H: CCOC=C[N]Cn1nnc(CC=O)n1 + hydrogen atom ([H]); 340.9
- C-H: CCOC=CN[CH]n1nnc(CC=O)n1 + hydrogen atom ([H]); 372.8
- C-H: CCOC=CNCn1nnc([CH]C=O)n1 + hydrogen atom ([H]); 375.3
- C-H: CCOC=CNCn1nnc(C[C]=O)n1 + hydrogen atom ([H]); 377.2

CCOCC(=Cc1nc(N)co1)c1ccc(CCO)s1:

- C-C: methyl radical ([CH3]) + [CH2]OCC(=Cc1nc(N)co1)c1ccc(CCO)s1; 370.0
- C-O: ethyl radical ([CH2]C) + Nc1coc(C=C(C[O])c2ccc(CCO)s2)n1; 355.7
- C-O: CC[O] + [CH2]C(=Cc1nc(N)co1)c1ccc(CCO)s1; 275.0
- C-C: [CH2]OCC + Nc1coc(C=[C]c2ccc(CCO)s2)n1; 371.8
- C-C: [CH]=C(COCC)c1ccc(CCO)s1 + Nc1co[c]n1; 533.1
- C-N: CCOCC(=Cc1n[c]co1)c1ccc(CCO)s1 + amino radical ([NH2]); 460.5
- C-C: CCOC[C]=Cc1nc(N)co1 + OCCc1cc[c]s1; 508.0
- C-C: CCOCC(=Cc1nc(N)co1)c1cc[c]s1 + [CH2]CO; 457.9
- C-C: [CH2]c1ccc(C(=Cc2nc(N)co2)COCC)s1 + [CH2]O; 292.5
- C-O: [CH2]Cc1ccc(C(=Cc2nc(N)co2)COCC)s1 + hydroxyl radical ([OH]); 400.9
- C-H: [CH2]COCC(=Cc1nc(N)co1)c1ccc(CCO)s1 + hydrogen atom ([H]); 430.2
- C-H: C[CH]OCC(=Cc1nc(N)co1)c1ccc(CCO)s1 + hydrogen atom ([H]); 397.2
- C-H: CCO[CH]C(=Cc1nc(N)co1)c1ccc(CCO)s1 + hydrogen atom ([H]); 317.4
- C-H: CCOCC(=[C]c1nc(N)co1)c1ccc(CCO)s1 + hydrogen atom ([H]); 441.0
- N-H: CCOCC(=Cc1nc([NH])co1)c1ccc(CCO)s1 + hydrogen atom ([H]); 365.2
- C-H: CCOCC(=Cc1nc(N)[c]o1)c1ccc(CCO)s1 + hydrogen atom ([H]); 477.4
- C-H: CCOCC(=Cc1nc(N)co1)c1[c]cc(CCO)s1 + hydrogen atom ([H]); 478.6
- C-H: CCOCC(=Cc1nc(N)co1)c1c[c]c(CCO)s1 + hydrogen atom ([H]); 482.6
- C-H: CCOCC(=Cc1nc(N)co1)c1ccc([CH]CO)s1 + hydrogen atom ([H]); 350.3
- C-H: CCOCC(=Cc1nc(N)co1)c1ccc(C[CH]O)s1 + hydrogen atom ([H]); 399.2
- O-H: CCOCC(=Cc1nc(N)co1)c1ccc(CC[O])s1 + hydrogen atom ([H]); 446.2

CCOCC(=O)NC1CC(OC)C(C)(NCc2cncnn2)C1:

- C-C: methyl radical ([CH3]) + [CH2]OCC(=O)NC1CC(OC)C(C)(NCc2cncnn2)C1; 378.4
- C-O: ethyl radical ([CH2]C) + COC1CC(NC(=O)C[O])CC1(C)NCc1cncnn1; 359.7
- C-O: CC[O] + [CH2]C(=O)NC1CC(OC)C(C)(NCc2cncnn2)C1; 353.1
- C-C: [CH2]OCC + COC1CC(N[C]=O)CC1(C)NCc1cncnn1; 363.9
- C-N: CCOC[C]=O + COC1CC([NH])CC1(C)NCc1cncnn1; 424.2
- C-N: CCOCC([NH])=O + COC1C[CH]CC1(C)NCc1cncnn1; 411.9
- C-O: CCOCC(=O)NC1C[CH]C(C)(NCc2cncnn2)C1 + methoxy radical (C[O]); 348.8
- C-O: CCOCC(=O)NC1CC([O])C(C)(NCc2cncnn2)C1 + methyl radical ([CH3]); 350.2
- C-C: CCOCC(=O)NC1C[C](NCc2cncnn2)C(OC)C1 + methyl radical ([CH3]); 342.9
- C-N: CCOCC(=O)NC1C[C](C)C(OC)C1 + [NH]Cc1cncnn1; 347.5
- C-N: CCOCC(=O)NC1CC(OC)C(C)([NH])C1 + [CH2]c1cncnn1; 307.3
- C-C: [CH2]NC1(C)CC(NC(=O)COCC)CC1OC + [c]1cncnn1; 400.4
- C-H: [CH2]COCC(=O)NC1CC(OC)C(C)(NCc2cncnn2)C1 + hydrogen atom ([H]); 432.1
- C-H: C[CH]OCC(=O)NC1CC(OC)C(C)(NCc2cncnn2)C1 + hydrogen atom ([H]); 401.1
- C-H: CCO[CH]C(=O)NC1CC(OC)C(C)(NCc2cncnn2)C1 + hydrogen atom ([H]); 374.9
- N-H: CCOCC(=O)[N]C1CC(OC)C(C)(NCc2cncnn2)C1 + hydrogen atom ([H]); 465.5
- C-H: CCOCC(=O)N[C]1CC(OC)C(C)(NCc2cncnn2)C1 + hydrogen atom ([H]); 392.1
- C-H: CCOCC(=O)NC1[CH]C(OC)C(C)(NCc2cncnn2)C1 + hydrogen atom ([H]); 410.6
- C-H: CCOCC(=O)NC1C[C](OC)C(C)(NCc2cncnn2)C1 + hydrogen atom ([H]); 378.8
- C-H: [CH2]OC1CC(NC(=O)COCC)CC1(C)NCc1cncnn1 + hydrogen atom ([H]); 401.7
- C-H: [CH2]C1(NCc2cncnn2)CC(NC(=O)COCC)CC1OC + hydrogen atom ([H]); 425.3
- N-H: CCOCC(=O)NC1CC(OC)C(C)([N]Cc2cncnn2)C1 + hydrogen atom ([H]); 400.7
- C-H: CCOCC(=O)NC1CC(OC)C(C)(N[CH]c2cncnn2)C1 + hydrogen atom ([H]); 346.9
- C-H: CCOCC(=O)NC1CC(OC)C(C)(NCc2[c]ncnn2)C1 + hydrogen atom ([H]); 443.1
- C-H: CCOCC(=O)NC1CC(OC)C(C)(NCc2cn[c]nn2)C1 + hydrogen atom ([H]); 461.8
- C-H: CCOCC(=O)NC1[CH]C(C)(NCc2cncnn2)C(OC)C1 + hydrogen atom ([H]); 422.8

CCOCC(=O)NC1CC1S:

- C-C: methyl radical ([CH3]) + [CH2]OCC(=O)NC1CC1S; 370.6
- C-O: ethyl radical ([CH2]C) + [O]CC(=O)NC1CC1S; 361.1
- C-O: CC[O] + [CH2]C(=O)NC1CC1S; 349.3
- C-C: [CH2]OCC + O=[C]NC1CC1S; 359.8
- C-N: CCOC[C]=O + [NH]C1CC1S; 395.9
- C-N: CCOCC([NH])=O + SC1[CH]C1; 451.5
- C-S: CCOCC(=O)NC1[CH]C1 + sulfanyl radical ([SH]); 354.2
- C-H: [CH2]COCC(=O)NC1CC1S + hydrogen atom ([H]); 428.2
- C-H: C[CH]OCC(=O)NC1CC1S + hydrogen atom ([H]); 401.8
- C-H: CCO[CH]C(=O)NC1CC1S + hydrogen atom ([H]); 372.9
- N-H: CCOCC(=O)[N]C1CC1S + hydrogen atom ([H]); 434.2
- C-H: CCOCC(=O)N[C]1CC1S + hydrogen atom ([H]); 422.5
- C-H: CCOCC(=O)NC1[CH]C1S + hydrogen atom ([H]); 454.8
- C-H: CCOCC(=O)NC1C[C]1S + hydrogen atom ([H]); 421.3
- S-H: CCOCC(=O)NC1CC1[S] + hydrogen atom ([H]); 352.2

CCOCC(=O)c1[nH]ncc1NC(=O)c1ccccc1:

- C-C: methyl radical ([CH3]) + [CH2]OCC(=O)c1[nH]ncc1NC(=O)c1ccccc1; 374.5
- C-O: ethyl radical ([CH2]C) + [O]CC(=O)c1[nH]ncc1NC(=O)c1ccccc1; 363.8
- C-O: CC[O] + [CH2]C(=O)c1[nH]ncc1NC(=O)c1ccccc1; 341.7
- C-C: [CH2]OCC + O=[C]c1[nH]ncc1NC(=O)c1ccccc1; 353.0
- C-C: CCOC[C]=O + O=C(Nc1[c][nH]nc1)c1ccccc1; 474.5
- C-N: CCOCC(=O)c1[c]cn[nH]1 + [NH]C(=O)c1ccccc1; 504.3
- C-N: CCOCC(=O)c1[nH]ncc1[NH] + O=[C]c1ccccc1; 359.3
- C-C: CCOCC(=O)c1[nH]ncc1N[C]=O + phenyl radical ([c]1ccccc1); 431.3
- C-H: [CH2]COCC(=O)c1[nH]ncc1NC(=O)c1ccccc1 + hydrogen atom ([H]); 429.9
- C-H: C[CH]OCC(=O)c1[nH]ncc1NC(=O)c1ccccc1 + hydrogen atom ([H]); 402.4
- C-H: CCO[CH]C(=O)c1[nH]ncc1NC(=O)c1ccccc1 + hydrogen atom ([H]); 353.6
- N-H: CCOCC(=O)C1=C(NC(=O)c2ccccc2)C=N[N]1 + hydrogen atom ([H]); 414.2
- C-H: CCOCC(=O)c1[nH]n[c]c1NC(=O)c1ccccc1 + hydrogen atom ([H]); 501.5
- N-H: CCOCC(=O)c1[nH]ncc1[N]C(=O)c1ccccc1 + hydrogen atom ([H]); 421.1
- C-H: CCOCC(=O)c1[nH]ncc1NC(=O)c1[c]cccc1 + hydrogen atom ([H]); 465.7
- C-H: CCOCC(=O)c1[nH]ncc1NC(=O)c1c[c]ccc1 + hydrogen atom ([H]); 472.1
- C-H: CCOCC(=O)c1[nH]ncc1NC(=O)c1cc[c]cc1 + hydrogen atom ([H]); 472.3

CCOCC(=O)c1ccc(F)c(NC(=O)c2nn[nH]n2)n1:

- C-C: methyl radical ([CH3]) + [CH2]OCC(=O)c1ccc(F)c(NC(=O)c2nn[nH]n2)n1; 363.4
- C-O: ethyl radical ([CH2]C) + [O]CC(=O)c1ccc(F)c(NC(=O)c2nn[nH]n2)n1; 358.6
- C-O: CC[O] + [CH2]C(=O)c1ccc(F)c(NC(=O)c2nn[nH]n2)n1; 315.2
- C-C: [CH2]OCC + O=[C]c1ccc(F)c(NC(=O)c2nn[nH]n2)n1; 345.1
- C-C: CCOC[C]=O + O=C(Nc1n[c]ccc1F)c1nn[nH]n1; 394.3
- C-F: CCOCC(=O)c1cc[c]c(NC(=O)c2nn[nH]n2)n1 + fluorine atom ([F]); 499.0
- C-N: CCOCC(=O)c1ccc(F)[c]n1 + [NH]C(=O)c1nn[nH]n1; 455.1
- C-N: CCOCC(=O)c1ccc(F)c([NH])n1 + O=[C]c1nn[nH]n1; 366.4
- C-C: CCOCC(=O)c1ccc(F)c(N[C]=O)n1 + [c]1nn[nH]n1; 442.8
- C-H: [CH2]COCC(=O)c1ccc(F)c(NC(=O)c2nn[nH]n2)n1 + hydrogen atom ([H]); 425.1
- C-H: C[CH]OCC(=O)c1ccc(F)c(NC(=O)c2nn[nH]n2)n1 + hydrogen atom ([H]); 395.3
- C-H: CCO[CH]C(=O)c1ccc(F)c(NC(=O)c2nn[nH]n2)n1 + hydrogen atom ([H]); 337.7
- C-H: CCOCC(=O)c1[c]cc(F)c(NC(=O)c2nn[nH]n2)n1 + hydrogen atom ([H]); 480.3
- C-H: CCOCC(=O)c1c[c]c(F)c(NC(=O)c2nn[nH]n2)n1 + hydrogen atom ([H]); 480.6
- N-H: CCOCC(=O)c1ccc(F)c([N]C(=O)c2nn[nH]n2)n1 + hydrogen atom ([H]); 420.2
- N-H: CCOCC(=O)c1ccc(F)c(NC(=O)C2=N[N]N=N2)n1 + hydrogen atom ([H]); 467.3

CCOCC(C)(C)c1cc(C(C)=O)ccc1F:

- C-C: methyl radical ([CH3]) + [CH2]OCC(C)(C)c1cc(C(C)=O)ccc1F; 367.0
- C-O: ethyl radical ([CH2]C) + CC(=O)c1ccc(F)c(C(C)(C)C[O])c1; 358.8
- C-O: CC[O] + [CH2]C(C)(C)c1cc(C(C)=O)ccc1F; 364.2
- C-C: [CH2]OCC + C[C](C)c1cc(C(C)=O)ccc1F; 313.0
- C-C: CCOC[C](C)c1cc(C(C)=O)ccc1F + methyl radical ([CH3]); 329.9
- C-C: CCOC[C](C)C + CC(=O)c1c[c]c(F)cc1; 426.3
- C-C: CCOCC(C)(C)c1c[c]ccc1F + acetyl radical (C[C]=O); 414.8
- C-C: CCOCC(C)(C)c1cc([C]=O)ccc1F + methyl radical ([CH3]); 355.1
- C-F: CCOCC(C)(C)c1[c]ccc(C(C)=O)c1 + fluorine atom ([F]); 522.8
- C-H: [CH2]COCC(C)(C)c1cc(C(C)=O)ccc1F + hydrogen atom ([H]); 429.0
- C-H: C[CH]OCC(C)(C)c1cc(C(C)=O)ccc1F + hydrogen atom ([H]); 398.3
- C-H: CCO[CH]C(C)(C)c1cc(C(C)=O)ccc1F + hydrogen atom ([H]); 399.1
- C-H: [CH2]C(C)(COCC)c1cc(C(C)=O)ccc1F + hydrogen atom ([H]); 428.5
- C-H: CCOCC(C)(C)c1[c]c(C(C)=O)ccc1F + hydrogen atom ([H]); 461.6
- C-H: [CH2]C(=O)c1ccc(F)c(C(C)(C)COCC)c1 + hydrogen atom ([H]); 404.7
- C-H: CCOCC(C)(C)c1cc(C(C)=O)[c]cc1F + hydrogen atom ([H]); 470.1
- C-H: CCOCC(C)(C)c1cc(C(C)=O)c[c]c1F + hydrogen atom ([H]); 480.3